Isomers (calculated, gas phase, 298.15 K)

C11H15NOS (±0.6 kcal/mol)

isomer: enthalpy above the lowest of these (kcal/mol)
CSCC(=O)N(C)Cc1ccccc1: 0.0
CSCC(=O)c1cccc(N(C)C)c1: 13.5
C[S@@](=O)[C@H]1CC[C@@H](c2ccncc2)C1: 17.7

C13H21N3O4S (±0.3 kcal/mol)

O=C[C@@]1(S(=O)(=O)c2nc[nH]n2)CCCCC[C@H]1CCCO: 0.0
O=C[C@@]1(S(=O)(=O)c2nc[nH]n2)CCCCC[C@@H]1CCCO: 1.7

C9H11NO (±0.5 kcal/mol)

CC[C@@H]1O[C@H]1c1ccncc1: 0.0
C[C@@H]1N[C@H]1Oc1ccccc1: 4.1

C16H18N4O3 (±1 kcal/mol)

Nc1ccc2cc(C(=O)OC(=O)NC3CCCC3)nc(N)c2c1: 0.0
O=C(Nc1nccnc1Oc1ccccc1)N[C@@H]1CCCOC1: 31.8
O=C(Nc1cc2cccnc2nn1)[C@@H]1CC[C@H]2CCCO[C@H]2O1: 52.0
CN(c1cccnc1)[C@@H]1CCOc2c1ccnc2OC/C=N\O: 102.1

C7H15N3O2S (±0.2 kcal/mol)

NS(=O)(=O)[C@@H]1CN[C@H]2CCNC[C@H]21: 0.0
NS(=O)(=O)[C@@H]1CN[C@@H]2CCNC[C@H]12: 1.3
NS(=O)(=O)[C@@H]1CN[C@@H]2CCNC[C@@H]12: 1.7
NS(=O)(=O)[C@@H]1CN[C@H]2CCNC[C@@H]21: 2.3

C11H15NO3 (±0.7 kcal/mol)

COc1cc(C(=O)O)c(C(C)C)cc1N: 0.0
COCNC(=O)OCCc1ccccc1: 8.8
COCOC(=O)[C@@H](N)Cc1ccccc1: 16.5
C#C[C@@H]1CC[C@@H](C(=O)OC)C[C@H]1C(N)=O: 26.2
Nc1ccc(COCOC[C@@H]2CO2)cc1: 57.3
CC(C)(C)c1cccc(OC[N+](=O)[O-])c1: 77.7

C6H13NO5S (±0.6 kcal/mol)

CC(C)CNC(=O)COS(=O)(=O)O: 0.0
CO[C@@](O)(CNC(C)=O)S(C)(=O)=O: 15.1
NS(=O)(=O)C(O)(O)C[C@@H]1CCCO1: 17.7
CN(C)COC(=O)OCS(C)(=O)=O: 28.3

C11H17BrN2O2S2 (±0.3 kcal/mol)

CC(=O)N[C@@]12NCOCC[C@@]13C[C@@H](Br)[C@H]3SCS2: 0.0
CC(=O)N[C@@]12NCOCC[C@@]13C[C@H](Br)[C@H]3SCS2: 0.5
CC(=O)N[C@@]12NCOCC[C@@]13C[C@@H](Br)[C@@H]3SCS2: 1.7
CC(=O)N[C@@]12NCOCC[C@@]13C[C@H](Br)[C@@H]3SCS2: 5.9